Enthalpies of homolysis of Cc1ccc(C)cc1 (computed, gas phase, 298.15 K, from a machine-learned potential, ±0.5 kcal/mol)

bond: radicals formed, enthalpy of homolysis (kcal/mol)
- C-H: Cc1[c]cc(C)cc1 + [H], 112.3
- C-C: [CH3] + Cc1cc[c]cc1, 103.2
- C-H: [CH2]c1ccc(C)cc1 + [H], 89.2